## Torsional profiles (calculated, isolated molecules, the rest relaxed at each angle, atoms numbered as in the SMILES, hydrogens last, machine-learned potential, ±0.1 kcal/mol)

### C[C@@H](F)OC(F)(F)F

C2-O4-C5-F6 angle (degrees): energy (kcal/mol)
- 0: 1.6
- 30: 0.8
- 60: 0.0
- 90: 0.7
- 120: 1.6
- 150: 0.8
- 180: 0.0
- 210: 0.7
- 240: 1.6
- 270: 0.8
- 300: 0.0
- 330: 0.7

### C[S@@](=O)C1=CCCC1

C1-S2-C4-C5 angle (degrees): energy (kcal/mol)
- 0: 2.4
- 30: 2.0
- 60: 2.6
- 90: 1.5
- 120: 0.7
- 150: 1.8
- 180: 3.9
- 210: 2.0
- 240: 0.0
- 270: 1.4
- 300: 4.3
- 330: 4.2